## Calculated enthalpies of isomers of C13H27N3O (gas phase, 298.15 K, ±3 kJ/mol)

isomer: ΔH relative to the lowest isomer listed (kJ/mol)
- CC(=O)NCC(C)(C)[C@H]1C[C@@H](CN)CCCN1: 0.0
- CN[C@H]1CCN[C@H]2C[C@H](N(C)C)OCCC[C@@H]12: 153.0